Geometry and vibrations, calculated (gas phase, Å, at the energy minimum)

**NC(=O)c1ccccc1CCO[C@@H]1CCC[C@@H]2CCCC[C@H]2CC1, C21H31NO2**

55
NC(=O)c1ccccc1CCO[C@@H]1CCC[C@@H]2CCCC[C@H]2CC1 C21H31NO2
C -0.179 -0.596 2.666
H 2.626 -0.617 -1.666
C 2.767 1.565 0.092
C 0.560 1.012 -0.978
C -2.536 -1.517 2.196
H -2.900 0.594 -1.315
H -3.192 0.750 3.393
H 0.707 2.407 3.993
H -1.234 1.506 0.028
C 0.523 0.173 -3.465
C -0.359 -1.759 -1.900
H 0.827 2.155 0.831
H -0.572 -1.575 -4.041
H 2.742 0.634 0.665
C 2.679 0.375 -2.127
C -1.312 1.700 3.771
O 1.452 -1.628 1.273
H -1.763 2.583 4.201
H 0.823 -3.760 2.333
H 1.320 3.004 -0.630
C 0.565 -1.769 2.096
C -2.115 0.661 3.322
C 1.329 2.028 -0.130
H -1.926 0.453 -2.732
H 3.621 2.264 -1.755
H 4.479 0.904 -1.048
C 3.483 1.313 -1.231
H -3.476 -1.471 2.747
H 0.418 -1.628 -1.152
H -0.286 -3.059 3.450
C 0.626 0.460 3.098
H 3.317 2.301 0.683
C 0.154 -1.305 -3.267
N 0.229 -2.993 2.592
H -2.502 -1.675 -1.783
H -1.066 2.328 -1.507
H -3.578 -1.908 0.339
H -0.363 0.749 -3.724
C -0.927 1.360 -1.012
H 0.663 0.064 -0.452
O -1.601 -1.399 0.044
H 1.697 0.373 2.978
C 1.263 0.909 -2.344
H 1.161 0.226 -4.353
C -1.645 -1.131 -1.357
C -1.576 -0.504 2.769
C -2.815 -1.223 0.729
C -1.889 0.348 -1.650
C 0.070 1.601 3.657
H 1.368 1.941 -2.709
H -0.534 -2.836 -1.950
H -3.189 -0.199 0.628
H 1.039 -1.912 -3.472
H -2.152 -2.532 2.265
H 3.182 0.256 -3.091

Harmonic vibrations (cm^-1): 21, 38, 48, 60, 78, 85, 116, 119, 126, 157, 173, 187, 212, 214, 230, 253, 280, 307, 326, 332, 333, 343, 363, 366, 394, 412, 420, 430, 452, 468, 510, 525, 534, 552, 560, 589, 623, 641, 675, 716, 734, 751, 769, 773, 787, 799, 813, 825, 829, 859, 866, 882, 893, 905, 926, 948, 963, 971, 974, 994, 1004, 1012, 1036, 1046, 1055, 1060, 1073, 1080, 1088, 1105, 1106, 1119, 1128, 1141, 1147, 1155, 1163, 1171, 1172, 1177, 1201, 1216, 1221, 1232, 1242, 1263, 1270, 1273, 1286, 1300, 1311, 1311, 1327, 1332, 1342, 1346, 1360, 1367, 1371, 1374, 1378, 1381, 1383, 1388, 1392, 1400, 1409, 1414, 1415, 1422, 1433, 1479, 1483, 1487, 1487, 1490, 1492, 1494, 1497, 1507, 1520, 1521, 1527, 1531, 1619, 1624, 1651, 1746, 2950, 2958, 2979, 2996, 3000, 3010, 3011, 3011, 3021, 3024, 3025, 3036, 3040, 3042, 3054, 3056, 3062, 3062, 3066, 3075, 3084, 3091, 3113, 3129, 3132, 3167, 3186, 3196, 3207, 3591, 3728
Zero-point energy: 309.1 kcal/mol
Entropy at 298.15 K (vibrations below 60 cm^-1 counted as 60): 640.5 J/(mol K)
Rotational constants (GHz): 0.339, 0.213, 0.179

**NC(=O)c1ccccc1CNO, C8H10N2O2**

22
NC(=O)c1ccccc1CNO C8H10N2O2
H 0.489 -1.667 1.541
C 0.297 2.767 -0.431
O 1.239 -2.188 -1.551
H -0.045 -1.550 3.201
H -1.480 -1.687 0.174
C 0.090 2.077 0.754
N 0.402 -2.294 -0.392
H 0.157 2.577 1.709
H 0.321 2.627 -2.576
C -0.366 0.040 -0.473
C -0.754 -1.411 -0.591
H -1.200 -1.582 -1.573
H 0.549 3.817 -0.407
H 2.035 -1.775 -1.211
H -0.287 0.237 -2.598
N -0.012 -1.179 2.269
C -0.410 0.108 2.114
H 0.072 -3.252 -0.442
C -0.170 0.755 -1.656
O -0.873 0.764 3.032
C 0.169 2.101 -1.644
C -0.224 0.716 0.750

Harmonic vibrations (cm^-1): 59, 90, 101, 133, 200, 227, 263, 292, 345, 390, 422, 445, 465, 510, 543, 617, 624, 684, 723, 764, 774, 816, 834, 873, 905, 981, 1008, 1009, 1048, 1068, 1077, 1114, 1135, 1168, 1178, 1228, 1257, 1312, 1338, 1340, 1387, 1419, 1483, 1486, 1507, 1527, 1620, 1647, 1652, 1743, 3038, 3102, 3180, 3191, 3203, 3213, 3486, 3494, 3689, 3834
Zero-point energy: 111.9 kcal/mol
Entropy at 298.15 K (vibrations below 60 cm^-1 counted as 60): 430.6 J/(mol K)
Rotational constants (GHz): 1.091, 0.952, 0.554

**NC(=O)c1ccccc1/N=N/[C@@H](CC1CCC1)c1ncno1, C15H17N5O2**

39
NC(=O)c1ccccc1/N=N/[C@@H](CC1CCC1)c1ncno1 C15H17N5O2
H -0.259 0.667 -4.821
C -1.973 -2.773 3.476
C -0.179 -0.093 -2.779
H 1.921 -0.026 -3.371
H -2.522 -3.438 4.127
H -1.594 -0.463 -4.513
C 0.788 4.146 1.218
C 0.501 -1.339 -4.391
H 1.054 1.073 2.639
H -0.792 -0.774 -2.184
O 1.798 -1.360 4.536
C -1.716 -1.683 1.349
C 1.164 -0.718 3.715
N 0.241 -0.266 0.938
H -2.034 -1.495 0.334
C -2.428 -2.529 2.182
H 0.901 4.720 2.121
C -0.807 -2.172 3.926
H 1.589 -1.476 -2.399
N -0.426 0.395 0.122
C -0.078 -1.312 3.104
N 0.689 2.777 1.193
C 0.565 2.545 -0.079
H -1.166 1.692 -2.077
H 2.341 0.904 3.779
H 1.441 0.763 -0.774
H 0.065 -2.319 -4.203
N 0.733 4.726 0.056
H -0.427 -2.362 4.919
C -0.561 -0.224 -4.269
C 1.168 -0.775 -3.117
H -3.328 -3.006 1.822
C -0.549 -1.073 1.809
O 0.579 3.647 -0.827
C -0.158 1.279 -2.142
H 0.437 1.960 -2.754
H 1.094 -1.381 -5.300
C 0.443 1.211 -0.747
N 1.487 0.552 3.383

Harmonic vibrations (cm^-1): 18, 28, 32, 52, 57, 73, 78, 89, 110, 134, 157, 179, 214, 224, 277, 291, 305, 322, 372, 384, 409, 434, 441, 467, 516, 552, 585, 602, 623, 628, 645, 654, 704, 725, 758, 770, 784, 791, 805, 840, 870, 879, 900, 911, 915, 924, 938, 965, 975, 981, 986, 1009, 1010, 1032, 1058, 1066, 1097, 1112, 1122, 1135, 1157, 1172, 1177, 1189, 1203, 1219, 1236, 1255, 1260, 1265, 1272, 1274, 1286, 1301, 1307, 1314, 1333, 1352, 1370, 1400, 1412, 1479, 1481, 1484, 1492, 1515, 1518, 1519, 1569, 1608, 1622, 1645, 1647, 1740, 3030, 3042, 3044, 3049, 3057, 3072, 3095, 3113, 3118, 3136, 3189, 3202, 3212, 3217, 3273, 3555, 3699
Zero-point energy: 196.1 kcal/mol
Entropy at 298.15 K (vibrations below 60 cm^-1 counted as 60): 612.2 J/(mol K)
Rotational constants (GHz): 0.328, 0.198, 0.141